Computed electron affinities of radicals (isolated molecules, 298.15 K, from a machine-learned potential, ±2 kJ/mol):

radical                       anion                          electron affinity (kJ/mol)
[CH2]S(=O)(=O)Oc1ccc(C=O)cc1  [CH2-]S(=O)(=O)Oc1ccc(C=O)cc1  299
N#C[C]1CCC(O)CC1              N#C[C-]1CCC(O)CC1              138
N#CC1CCC([O])CC1              N#CC1CCC([O-])CC1              235
[CH2]C(=O)c1cc2ccc(SC)cc2o1   [CH2-]C(=O)c1cc2ccc(SC)cc2o1   226
CP(C)C1=NC=N[N]1              CP(C)c1ncn[n-]1                316